## Calculated tautomers (isolated molecules, 298.15 K, from a machine-learned potential, ±3 kJ/mol)

{"tautomer_a": "CC(=O)Nc1c[nH]c2cc(C(N)=O)ccc12", "tautomer_b": "C=C(O)Nc1c[nH]c2cc(C(=N)O)ccc12", "delta_h_a_to_b_kj_per_mol": 156, "delta_g_a_to_b_kj_per_mol": 159}
{"tautomer_a": "CC(=O)Nc1c[nH]c2cc(C(N)=O)ccc12", "tautomer_b": "CC(O)=NC1=CN=C2C=C(C(N)=O)CC=C12", "delta_h_a_to_b_kj_per_mol": 172, "delta_g_a_to_b_kj_per_mol": 173}
{"tautomer_a": "CC(=O)Nc1c[nH]c2cc(C(N)=O)ccc12", "tautomer_b": "CC(=O)NC1=C2C=CC(C(N)=O)C=C2N=C1", "delta_h_a_to_b_kj_per_mol": 136, "delta_g_a_to_b_kj_per_mol": 135}
{"tautomer_a": "CC(=O)Nc1c[nH]c2cc(C(N)=O)ccc12", "tautomer_b": "CC(O)=Nc1c[nH]c2cc(C(N)=O)ccc12", "delta_h_a_to_b_kj_per_mol": 47, "delta_g_a_to_b_kj_per_mol": 49}